# Proton affinities, calculated (isolated molecules, 298.15 K, ±0.02 eV)

## CCC=NCC1CC1

ion formed	atom	proton affinity (eV)
CCC=[NH+]CC1CC1	N	9.936

## CCC=NCCC(C)=O

ion formed	atom	proton affinity (eV)
CCC=[NH+]CCC(C)=O	N	10.119